# Enthalpies of isomers of C3H8N2O3 (computed, gas phase, 298.15 K, ±0.4 kcal/mol)

isomer,enthalpy above the lowest of these (kcal/mol)
COCNC[N+](=O)[O-],89.2
CN(CCO)[N+](=O)[O-],95.5
O=[N+]([O-])CNCCO,82.1
NCNC(=O)OCO,0.0
COCN(C)[N+](=O)[O-],102.7